Computed deprotonation enthalpies of CSc1ccc2ccc(C(N)=O)nc2c1 (isolated molecules, 298.15 K, machine-learned potential, ±0.6 kcal/mol)

| ion formed | atom | deprotonation enthalpy (kcal/mol) |
| --- | --- | --- |
| CSc1ccc2ccc(C([NH-])=O)nc2c1 | N | 358.9 |